Computed reaction thermochemistry (gas phase, 298.15 K, ±0.8 kcal/mol):

reaction	type	heat of reaction (kcal/mol)
CC(C)C(N)C(=O)OCC(F)(F)F + methane, C ⇌ ethane, CC + CCC(N)C(=O)OCC(F)(F)F	exchange of groups with methane	4.3
CC(C)C(N)C(=O)OCC(F)(F)F + methane, C ⇌ isobutane, CC(C)C + NCC(=O)OCC(F)(F)F	exchange of groups with methane	5.1